Enthalpies of homolysis (computed, isolated molecules, 298.15 K, machine-learned potential, ±3 kJ/mol)

**CC(C)(C)c1ccc2ccc(C#N)cc2n1**

| bond | radicals formed | enthalpy of homolysis (kJ/mol) |
| --- | --- | --- |
| C-C | CC(C)(C)c1ccc2cc[c]cc2n1 + [C]#N | 558.3 |
| C-H | CC(C)(C)c1ccc2ccc(C#N)[c]c2n1 + [H] | 487.9 |
| C-H | CC(C)(C)c1ccc2c[c]c(C#N)cc2n1 + [H] | 480.6 |
| C-H | CC(C)(C)c1ccc2[c]cc(C#N)cc2n1 + [H] | 474.1 |
| C-H | CC(C)(C)c1c[c]c2ccc(C#N)cc2n1 + [H] | 470.4 |
| C-H | CC(C)(C)c1[c]cc2ccc(C#N)cc2n1 + [H] | 468.0 |
| C-H | [CH2]C(C)(C)c1ccc2ccc(C#N)cc2n1 + [H] | 428.1 |
| C-C | C[C](C)C + N#Cc1ccc2cc[c]nc2c1 | 400.7 |
| C-C | [CH3] + C[C](C)c1ccc2ccc(C#N)cc2n1 | 314.5 |

**CC(C)(C)c1ccc2ccc(C(=O)O)nc2c1**

| bond | radicals formed | enthalpy of homolysis (kJ/mol) |
| --- | --- | --- |
| C-H | CC(C)(C)c1ccc2c[c]c(C(=O)O)nc2c1 + [H] | 485.2 |
| C-H | CC(C)(C)c1[c]c2nc(C(=O)O)ccc2cc1 + [H] | 475.8 |
| C-H | CC(C)(C)c1c[c]c2ccc(C(=O)O)nc2c1 + [H] | 473.0 |
| C-H | CC(C)(C)c1ccc2[c]cc(C(=O)O)nc2c1 + [H] | 472.5 |
| C-O | CC(C)(C)c1ccc2ccc([C]=O)nc2c1 + [OH] | 472.4 |
| O-H | CC(C)(C)c1ccc2ccc(C([O])=O)nc2c1 + [H] | 472.1 |
| C-H | CC(C)(C)c1[c]cc2ccc(C(=O)O)nc2c1 + [H] | 467.6 |
| C-H | [CH2]C(C)(C)c1ccc2ccc(C(=O)O)nc2c1 + [H] | 427.2 |
| C-C | CC(C)(C)c1ccc2cc[c]nc2c1 + O=[C]O | 426.9 |
| C-C | C[C](C)C + O=C(O)c1ccc2cc[c]cc2n1 | 417.9 |
| C-C | [CH3] + C[C](C)c1ccc2ccc(C(=O)O)nc2c1 | 314.9 |

**CC(C)(C)c1ccc2ccc(C(C)(C)C)nc2c1**

| bond | radicals formed | enthalpy of homolysis (kJ/mol) |
| --- | --- | --- |
| C-H | CC(C)(C)c1[c]c2nc(C(C)(C)C)ccc2cc1 + [H] | 474.9 |
| C-H | CC(C)(C)c1c[c]c2ccc(C(C)(C)C)nc2c1 + [H] | 470.4 |
| C-H | CC(C)(C)c1ccc2[c]cc(C(C)(C)C)nc2c1 + [H] | 468.4 |
| C-H | CC(C)(C)c1ccc2c[c]c(C(C)(C)C)nc2c1 + [H] | 467.2 |
| C-H | CC(C)(C)c1[c]cc2ccc(C(C)(C)C)nc2c1 + [H] | 466.7 |
| C-H | [CH2]C(C)(C)c1ccc2ccc(C(C)(C)C)cc2n1 + [H] | 427.3 |
| C-H | [CH2]C(C)(C)c1ccc2ccc(C(C)(C)C)nc2c1 + [H] | 426.7 |
| C-C | C[C](C)C + CC(C)(C)c1ccc2cc[c]cc2n1 | 414.0 |
| C-C | CC(C)(C)c1ccc2cc[c]nc2c1 + C[C](C)C | 396.0 |
| C-C | [CH3] + C[C](C)c1ccc2ccc(C(C)(C)C)nc2c1 | 315.6 |
| C-C | C[C](C)c1ccc2ccc(C(C)(C)C)cc2n1 + [CH3] | 315.1 |

**CC(C)(C)c1ccc2ccc(C(F)(F)F)cc2n1**

| bond | radicals formed | enthalpy of homolysis (kJ/mol) |
| --- | --- | --- |
| C-F | CC(C)(C)c1ccc2ccc([C](F)F)cc2n1 + [F] | 495.0 |
| C-H | CC(C)(C)c1ccc2ccc(C(F)(F)F)[c]c2n1 + [H] | 486.9 |
| C-H | CC(C)(C)c1ccc2c[c]c(C(F)(F)F)cc2n1 + [H] | 478.9 |
| C-H | CC(C)(C)c1ccc2[c]cc(C(F)(F)F)cc2n1 + [H] | 473.9 |
| C-H | CC(C)(C)c1c[c]c2ccc(C(F)(F)F)cc2n1 + [H] | 470.0 |
| C-H | CC(C)(C)c1[c]cc2ccc(C(F)(F)F)cc2n1 + [H] | 467.8 |
| C-C | CC(C)(C)c1ccc2cc[c]cc2n1 + F[C](F)F | 462.5 |
| C-H | [CH2]C(C)(C)c1ccc2ccc(C(F)(F)F)cc2n1 + [H] | 426.4 |
| C-C | C[C](C)C + FC(F)(F)c1ccc2cc[c]nc2c1 | 399.7 |
| C-C | [CH3] + C[C](C)c1ccc2ccc(C(F)(F)F)cc2n1 | 315.2 |

**CC(C)(C)c1ccc2ccc(C(N)=O)cc2n1**

| bond | radicals formed | enthalpy of homolysis (kJ/mol) |
| --- | --- | --- |
| C-H | CC(C)(C)c1ccc2[c]cc(C(N)=O)cc2n1 + [H] | 472.3 |
| C-H | CC(C)(C)c1ccc2ccc(C(N)=O)[c]c2n1 + [H] | 472.1 |
| C-H | CC(C)(C)c1c[c]c2ccc(C(N)=O)cc2n1 + [H] | 469.8 |
| C-H | CC(C)(C)c1ccc2c[c]c(C(N)=O)cc2n1 + [H] | 469.5 |
| C-H | CC(C)(C)c1[c]cc2ccc(C(N)=O)cc2n1 + [H] | 467.5 |
| N-H | CC(C)(C)c1ccc2ccc(C([NH])=O)cc2n1 + [H] | 463.3 |
| C-H | [CH2]C(C)(C)c1ccc2ccc(C(N)=O)cc2n1 + [H] | 426.7 |
| C-C | CC(C)(C)c1ccc2cc[c]cc2n1 + N[C]=O | 422.3 |
| C-N | CC(C)(C)c1ccc2ccc([C]=O)cc2n1 + [NH2] | 411.4 |
| C-C | C[C](C)C + NC(=O)c1ccc2cc[c]nc2c1 | 398.5 |
| C-C | [CH3] + C[C](C)c1ccc2ccc(C(N)=O)cc2n1 | 316.8 |

**CC(C)(C)c1ccc2ccc(C(N)=O)nc2c1**

| bond | radicals formed | enthalpy of homolysis (kJ/mol) |
| --- | --- | --- |
| N-H | CC(C)(C)c1ccc2ccc(C([NH])=O)nc2c1 + [H] | 484.7 |
| C-H | CC(C)(C)c1ccc2c[c]c(C(N)=O)nc2c1 + [H] | 484.0 |
| C-H | CC(C)(C)c1[c]c2nc(C(N)=O)ccc2cc1 + [H] | 474.9 |
| C-H | CC(C)(C)c1c[c]c2ccc(C(N)=O)nc2c1 + [H] | 472.0 |
| C-H | CC(C)(C)c1ccc2[c]cc(C(N)=O)nc2c1 + [H] | 470.9 |
| C-H | CC(C)(C)c1[c]cc2ccc(C(N)=O)nc2c1 + [H] | 467.1 |
| C-N | CC(C)(C)c1ccc2ccc([C]=O)nc2c1 + [NH2] | 438.0 |
| C-H | [CH2]C(C)(C)c1ccc2ccc(C(N)=O)nc2c1 + [H] | 426.9 |
| C-C | C[C](C)C + NC(=O)c1ccc2cc[c]cc2n1 | 416.1 |
| C-C | CC(C)(C)c1ccc2cc[c]nc2c1 + N[C]=O | 414.4 |
| C-C | [CH3] + C[C](C)c1ccc2ccc(C(N)=O)nc2c1 | 315.5 |

**CC(C)(C)c1ccc2ccc(C3CC3)nc2c1**

| bond | radicals formed | enthalpy of homolysis (kJ/mol) |
| --- | --- | --- |
| C-H | CC(C)(C)c1[c]c2nc(C3CC3)ccc2cc1 + [H] | 474.9 |
| C-H | CC(C)(C)c1ccc2c[c]c(C3CC3)nc2c1 + [H] | 472.6 |
| C-H | CC(C)(C)c1c[c]c2ccc(C3CC3)nc2c1 + [H] | 470.4 |
| C-H | CC(C)(C)c1ccc2[c]cc(C3CC3)nc2c1 + [H] | 469.4 |
| C-H | CC(C)(C)c1[c]cc2ccc(C3CC3)nc2c1 + [H] | 467.0 |
| C-C | CC(C)(C)c1ccc2cc[c]nc2c1 + [CH]1CC1 | 459.9 |
| C-H | CC(C)(C)c1ccc2ccc(C3[CH]C3)nc2c1 + [H] | 455.3 |
| C-H | [CH2]C(C)(C)c1ccc2ccc(C3CC3)nc2c1 + [H] | 429.1 |
| C-H | CC(C)(C)c1ccc2ccc([C]3CC3)nc2c1 + [H] | 421.8 |
| C-C | C[C](C)C + [c]1ccc2ccc(C3CC3)nc2c1 | 413.9 |
| C-C | [CH3] + C[C](C)c1ccc2ccc(C3CC3)nc2c1 | 315.7 |

**CC(C)(C)c1ccc2ccc(C=O)cc2n1**

| bond | radicals formed | enthalpy of homolysis (kJ/mol) |
| --- | --- | --- |
| C-H | CC(C)(C)c1ccc2ccc(C=O)[c]c2n1 + [H] | 483.3 |
| C-H | CC(C)(C)c1ccc2c[c]c(C=O)cc2n1 + [H] | 480.9 |
| C-H | CC(C)(C)c1ccc2[c]cc(C=O)cc2n1 + [H] | 472.0 |
| C-H | CC(C)(C)c1c[c]c2ccc(C=O)cc2n1 + [H] | 469.9 |
| C-H | CC(C)(C)c1[c]cc2ccc(C=O)cc2n1 + [H] | 467.5 |
| C-H | [CH2]C(C)(C)c1ccc2ccc(C=O)cc2n1 + [H] | 429.5 |
| C-C | CC(C)(C)c1ccc2cc[c]cc2n1 + [CH]=O | 416.2 |
| C-C | C[C](C)C + O=Cc1ccc2cc[c]nc2c1 | 399.4 |
| C-H | CC(C)(C)c1ccc2ccc([C]=O)cc2n1 + [H] | 382.0 |
| C-C | [CH3] + C[C](C)c1ccc2ccc(C=O)cc2n1 | 314.7 |